# Calculated proton affinities (gas phase, 298.15 K, from a machine-learned potential, ±0.6 kcal/mol)

## COC(C)(O)CC(=O)O

ion formed,atom,proton affinity (kcal/mol)
C[OH+]C(C)(O)CC(=O)O,O,206.3
COC(C)(O)CC(O)=[OH+],O,206.1

## CC#CC(=S)Cc1ccc([N+](=O)[O-])cc1

ion formed,atom,proton affinity (kcal/mol)
CC#CC(=[SH+])Cc1ccc([N+](=O)[O-])cc1,S,202.3

## NCC1CCC(c2ccccc2)C1=O

ion formed,atom,proton affinity (kcal/mol)
[NH3+]CC1CCC(c2ccccc2)C1=O,N,227.7

## COC(=O)C1CCC(OC)CC1

ion formed,atom,proton affinity (kcal/mol)
COC(=[OH+])C1CCC(OC)CC1,O,210.6

## CN(C)c1cc(C(=O)O)[nH]n1

ion formed,atom,proton affinity (kcal/mol)
CN(C)c1cc(C(=O)O)[nH][nH+]1,N,220.3
C[NH+](C)c1cc(C(=O)O)[nH]n1,N,220.2
CN(C)c1cc(C(O)=[OH+])[nH]n1,O,196.6

## C#CCCC(C)OP(=O)(OC)OC

ion formed,atom,proton affinity (kcal/mol)
C#CCCC(C)OP(=[OH+])(OC)OC,O,219.6
C#CCCC(C)[OH+]P(=O)(OC)OC,O,198.3
C#CCCC(C)OP(=O)(OC)[OH+]C,O,198.1

## CP(C)(=O)Cc1ccc(C#N)cc1

ion formed,atom,proton affinity (kcal/mol)
CP(C)(=[OH+])Cc1ccc(C#N)cc1,O,217.3
CP(C)(=O)Cc1ccc(C#[NH+])cc1,N,198.4

## C=CC1CCCS1

ion formed,atom,proton affinity (kcal/mol)
C=CC1CCC[SH+]1,S,204.7

## CCCSC#Cc1cccc(CC2CCCC(NC(C)=O)CC2)c1

ion formed,atom,proton affinity (kcal/mol)
CCCSC#Cc1cccc(CC2CCCC(NC(C)=[OH+])CC2)c1,O,225.2
CCC[SH+]C#Cc1cccc(CC2CCCC(NC(C)=O)CC2)c1,S,197.2

## CSc1nc(C)c[nH]1

ion formed,atom,proton affinity (kcal/mol)
CSc1[nH]cc(C)[nH+]1,N,231.2
C[SH+]c1nc(C)c[nH]1,S,196.4